Enthalpies of isomers, computed (isolated molecules, 298.15 K, from a machine-learned potential, ±0.3 kcal/mol):

C9H17NO4S

isomer: relative enthalpy (kcal/mol)
CO[C@@H](O)[C@@](C)(O[C@@H]1CCS1)/C(C)=N/O: 0.0
CO[C@@H](O)[C@](C)(O[C@@H]1CCS1)/C(C)=N/O: 0.9
CO[C@@H](O)[C@@](C)(O[C@@H]1CCS1)/C(C)=N\O: 2.0
CO[C@@H](O)[C@](C)(O[C@@H]1CCS1)/C(C)=N\O: 2.3

C6H7ClO

CCc1cocc1Cl: 0.0
C=C(/C=C/Cl)C(C)=O: 7.7
C=C(C=O)/C=C/CCl: 12.0
C#CC[C@@H](Cl)C(C)=O: 23.8